## Bonds broken and formed, computed (isolated molecules, 298.15 K, bond dissociation enthalpies in kJ/mol, ±2 kJ/mol)

CC(=O)C1CCN(N)C(=O)C1 + hydrogen chloride (Cl) → NCl + CC(=O)C1CCNC(=O)C1; broken N-N in CC(=O)C1CCN(N)C(=O)C1 316, Cl-H in hydrogen chloride (Cl) 431; formed N-Cl in NCl 256, N-H in CC(=O)C1CCNC(=O)C1 450; ΔH 747 - 706 = 41 kJ/mol